Conformers, computed (gas phase, atoms numbered as in the SMILES, hydrogens last, from a machine-learned potential, ±0.4 kJ/mol)

CC(C)[C@@H](N)C(=O)NCCF

conformer: shape | energy above the lowest (kJ/mol)
1: C1-C2-C4-N5 67°; C2-C4-N5-H20 -159°; C2-C4-C6-O7 68°; C4-C6-N8-C9 173°; C6-N8-C9-C10 -77° | 0.0
2: C1-C2-C4-N5 168°; C2-C4-N5-H20 -163°; C2-C4-C6-O7 75°; C4-C6-N8-C9 174°; C6-N8-C9-C10 -79° | 1.1
3: C1-C2-C4-N5 169°; C2-C4-N5-H20 -161°; C2-C4-C6-O7 77°; C4-C6-N8-C9 -179°; C6-N8-C9-C10 85° | 1.9
4: C1-C2-C4-N5 -177°; C2-C4-N5-H20 -54°; C2-C4-C6-O7 91°; C4-C6-N8-C9 -176°; C6-N8-C9-C10 80° | 3.2
5: C1-C2-C4-N5 63°; C2-C4-N5-H20 40°; C2-C4-C6-O7 42°; C4-C6-N8-C9 -177°; C6-N8-C9-C10 81° | 4.3

Nc1nccc(Oc2ccccc2)n1

1: H15-N1-C2-N3 -16°; C5-C6-O7-C8 -177°; C6-O7-C8-C9 75° | 0.0
2: H15-N1-C2-N3 -17°; C5-C6-O7-C8 -176°; C6-O7-C8-C9 69° | 0.0
3: H15-N1-C2-N3 -17°; C5-C6-O7-C8 -2°; C6-O7-C8-C9 96° | 5.1

C=C(CN)C[Si@@](C)(CSCOCC)[C@@H]1CC[C@@H](N[C@H](C)Br)S1

1: C1-C2-C3-N4 111°; C2-C3-N4-H27 -54°; C1-C2-C5-Si6 79°; C2-C5-Si6-C7 -175°; C5-Si6-C8-S9 -174° | 0.0
2: C1-C2-C3-N4 0°; C2-C3-N4-H27 -59°; C1-C2-C5-Si6 -10°; C2-C5-Si6-C7 50°; C5-Si6-C8-S9 -70° | 14.8
3: C1-C2-C3-N4 -124°; C2-C3-N4-H27 64°; C1-C2-C5-Si6 -101°; C2-C5-Si6-C7 9°; C5-Si6-C8-S9 178° | 20.1
4: C1-C2-C3-N4 86°; C2-C3-N4-H27 -56°; C1-C2-C5-Si6 -110°; C2-C5-Si6-C7 -81°; C5-Si6-C8-S9 100° | 23.4
5: C1-C2-C3-N4 2°; C2-C3-N4-H27 174°; C1-C2-C5-Si6 -55°; C2-C5-Si6-C7 87°; C5-Si6-C8-S9 64° | 24.1